**Enthalpies of isomers, computed (gas phase, 298.15 K, ±1 kJ/mol)**

C11H16O2

isomer: enthalpy above the lowest of these (kJ/mol)
C=C[C@@H](C=O)C[C@H](C=C)CC(C)=O: 4.7
C=C[C@@H](C=O)C[C@@H](C=C)CC(C)=O: 0.0

C11H13NO3

O=C(Cc1ccccc1)O/N=C/CCO: 0.0
O=C(Cc1ccccc1)O/N=C\CCO: 5.1

C8H13F3O2

OCC[C@@H]1CC[C@@H](OC(F)(F)F)C1: 1.4
OCC[C@@H]1CC[C@H](OC(F)(F)F)C1: 0.0

C9H9ClO3

O=C[C@@H](O)[C@@H](O)c1ccc(Cl)cc1: 0.0
O=C[C@@H](O)[C@H](O)c1ccc(Cl)cc1: 2.3